**Bond dissociation enthalpies of CNc1cnco1, computed (isolated molecules, 298.15 K, ±0.4 kcal/mol)**

bond	radicals formed	bond dissociation enthalpy (kcal/mol)
C-N	[CH3] + [NH]c1cnco1	63.0
N-H	C[N]c1cnco1 + [H]	79.7
C-H	[CH2]Nc1cnco1 + [H]	93.5
C-N	C[NH] + [c]1cnco1	109.5
C-H	CNc1cn[c]o1 + [H]	118.7
C-H	CNc1[c]nco1 + [H]	119.9